## Bonds broken and formed, computed (gas phase, 298.15 K, bond dissociation enthalpies in kJ/mol, from a machine-learned potential, ±3 kJ/mol)

C#Cc1cccc(C=CCC(=O)OC)c1 + Br -> C#Cc1cccc(C=CCBr)c1 + COC=O: ΔH 41.9 kJ/mol
  broken: C-C in C#Cc1cccc(C=CCC(=O)OC)c1 310.7, Br-H in Br 364.7
  formed: C-Br in C#Cc1cccc(C=CCBr)c1 217.6, C-H in COC=O 415.9

C#Cc1cccc(C=CCC(C)C)c1 + BrBr -> CC(C)CC=CBr + C#Cc1cccc(Br)c1: ΔH -0.1 kJ/mol
  broken: C-C in C#Cc1cccc(C=CCC(C)C)c1 489.8, Br-Br in BrBr 192.5
  formed: C-Br in CC(C)CC=CBr 340.1, C-Br in C#Cc1cccc(Br)c1 342.3